Computed reaction energies (isolated molecules, 298.15 K, machine-learned potential, ±0.6 kcal/mol)

{"reaction": "N#CC(N)CC#CCCl + hydrogen chloride (Cl) = CC#CCC(N)C#N + chlorine (ClCl)", "type": "reverse of the chlorination of a saturated carbon", "heat_of_reaction_kcal_per_mol": 24.0, "gibbs_energy_of_reaction_kcal_per_mol": 23.1}
{"reaction": "CC#CCC(N)C(N)=O = CC#CCC(N)C#N + water (O)", "type": "reverse of the addition of water to the C≡N bond", "heat_of_reaction_kcal_per_mol": 21.2, "gibbs_energy_of_reaction_kcal_per_mol": 9.8}